Distorted molecules, computed positions (Å) and forces (eV/Å, ±0.009). Atoms in the order of the SMILES, hydrogens last

C=CO[C@@H](/C=C\CC)SC:

Energy above the relaxed shape: 1.417 eV

atom x y z Fx Fy Fz
C1 1.952 0.520 -1.486 -1.333 -0.315 1.120
C2 2.523 0.039 -0.366 2.521 -0.093 -2.977
O3 1.991 -0.493 0.708 -0.236 -0.003 1.824
C4 0.596 -0.367 0.895 -1.456 1.081 -2.885
C5 -0.063 -1.471 0.063 -1.829 0.895 0.630
C6 -1.289 -1.357 -0.502 0.273 1.301 -0.761
C7 -2.092 -0.019 -0.632 0.972 -1.825 -1.088
C8 -2.410 0.307 -2.090 0.635 1.070 0.608
S9 0.149 -0.521 2.573 -1.998 -3.323 -0.328
C10 1.014 0.721 3.214 4.324 6.140 2.327
H11 0.860 0.514 -1.576 0.526 0.291 -0.182
H12 2.556 0.856 -2.298 0.245 0.097 -0.221
H13 3.637 -0.152 -0.462 -1.374 0.444 0.814
H14 0.170 0.667 0.507 1.381 -1.728 0.725
H15 0.398 -2.424 0.136 0.533 -0.638 -0.116
H16 -1.730 -2.187 -1.090 0.403 0.406 0.652
H17 -3.007 -0.190 -0.145 -1.233 -0.004 0.955
H18 -1.589 0.807 -0.184 0.315 0.463 0.495
H19 -2.914 -0.474 -2.574 -0.630 -1.296 -0.646
H20 -1.504 0.521 -2.628 0.414 -0.030 -0.328
H21 -3.040 1.187 -2.202 -0.066 0.121 0.291
H22 0.934 0.811 4.354 -0.142 -0.563 -1.570
H23 0.680 1.813 2.867 0.550 -2.198 0.432
H24 2.215 0.719 3.032 -2.794 -0.294 0.231

Cc1ccc(CC(=O)O)s1:

Energy above the relaxed shape: 0.491 eV

atom x y z Fx Fy Fz
C1 1.510 -0.520 2.974 0.545 -1.664 1.513
C2 0.635 -0.192 1.874 -2.461 1.427 -2.715
C3 -0.351 0.829 1.740 2.009 -1.783 1.381
C4 -1.028 0.832 0.516 0.183 -0.136 -1.052
C5 -0.561 -0.102 -0.378 0.050 -0.374 0.654
C6 -1.056 -0.305 -1.779 2.011 -3.493 1.131
C7 -0.053 0.078 -2.806 0.959 2.140 -0.170
O8 0.988 0.686 -2.622 -0.914 -1.084 -0.104
O9 -0.537 -0.166 -4.026 1.138 0.023 -1.745
S10 0.682 -1.121 0.364 -0.761 1.332 0.301
H11 2.579 -0.527 2.720 -0.351 0.092 0.026
H12 1.256 -1.537 3.390 0.369 0.806 -0.490
H13 1.336 0.144 3.805 0.101 0.456 0.201
H14 -0.536 1.492 2.573 -0.106 0.118 -0.079
H15 -1.796 1.544 0.235 0.088 -0.090 0.119
H16 -1.258 -1.421 -1.962 0.158 1.417 0.266
H17 -1.964 0.161 -1.919 -1.850 1.247 -0.475
H18 0.158 0.132 -4.688 -1.166 -0.435 1.237

C=C[C@@H](N/C=C/C(C)=O)OC:

Energy above the relaxed shape: 2.753 eV

atom x y z Fx Fy Fz
C1 -0.578 -3.206 1.626 0.014 0.007 0.023
C2 -0.091 -2.178 2.315 -0.024 -0.014 -0.016
C3 0.303 -0.860 1.713 0.094 0.079 0.006
N4 -0.349 -0.629 0.457 -0.546 0.082 -0.502
C5 0.227 0.063 -0.560 5.493 -3.177 7.838
C6 -0.067 0.577 -1.616 -13.834 0.529 -5.682
C7 0.412 1.235 -2.678 3.398 1.925 -2.414
C8 -0.348 1.751 -3.876 -0.334 -0.278 0.400
O9 1.618 1.398 -2.576 1.838 0.978 -1.194
O10 0.000 0.113 2.690 -0.002 0.018 -0.002
C11 0.512 1.395 2.373 0.009 -0.029 0.013
H12 -0.828 -4.132 2.121 0.001 -0.005 -0.002
H13 -0.726 -3.149 0.558 -0.013 0.002 -0.014
H14 0.065 -2.245 3.384 0.002 0.009 -0.024
H15 1.381 -0.838 1.511 -0.004 0.002 -0.003
H16 -1.352 -0.718 0.462 -0.093 0.029 -0.065
H17 1.298 0.212 -0.471 0.653 -0.421 1.001
H18 -1.452 0.433 -1.812 3.303 0.325 0.506
H19 -0.847 0.925 -4.383 -0.020 0.013 0.020
H20 -1.121 2.449 -3.554 -0.007 -0.033 -0.003
H21 0.334 2.245 -4.559 0.091 -0.049 0.119
H22 1.593 1.354 2.212 -0.003 -0.003 0.001
H23 0.299 2.035 3.223 -0.002 0.005 -0.003
H24 0.038 1.809 1.482 -0.011 0.007 -0.004

C#CC[C@@H](C=C)OC/C=C/CN:

Energy above the relaxed shape: 6.195 eV

atom x y z Fx Fy Fz
C1 -2.137 -2.343 0.265 -2.659 -0.558 -1.536
C2 -1.077 -2.248 0.788 3.857 0.966 3.560
C3 0.257 -1.996 1.649 1.187 -0.320 -23.527
C4 0.935 -0.610 0.988 3.086 -10.381 -0.503
C5 2.006 -0.457 1.924 6.978 -0.795 -9.755
C6 3.308 -0.548 1.343 -1.513 1.159 4.540
O7 1.259 -0.963 -0.465 -0.047 2.099 4.032
C8 1.239 0.311 -1.113 -1.663 0.627 -0.179
C9 -0.246 0.686 -1.336 3.171 -0.207 0.129
C10 -0.699 1.859 -1.013 1.863 1.096 1.509
C11 -2.080 2.211 -1.099 -2.922 6.655 1.773
N12 -3.069 1.384 -1.701 -1.866 1.293 7.049
H13 -3.070 -2.549 -0.244 0.649 0.225 0.323
H14 0.912 -2.857 1.125 -0.951 1.920 1.896
H15 0.153 -2.047 2.484 -2.108 -0.841 17.204
H16 0.312 0.066 1.105 -6.123 6.374 0.041
H17 1.861 -0.312 2.857 -0.949 1.160 6.147
H18 4.087 -0.298 2.117 -0.387 -0.627 -1.162
H19 3.634 -0.748 0.335 -0.629 0.042 -0.009
H20 1.731 0.118 -2.032 0.480 0.083 -0.990
H21 1.758 1.201 -0.601 -0.519 -1.565 -0.319
H22 -0.923 0.014 -1.730 -0.822 -1.853 -0.832
H23 0.065 2.538 -0.547 -1.210 -0.159 -0.457
H24 -2.498 2.673 -0.015 1.088 -1.656 -2.399
H25 -2.166 3.259 -1.652 0.358 -1.832 0.733
H26 -2.978 0.527 -1.221 -0.515 -1.409 0.558
H27 -2.783 1.220 -2.527 2.165 -1.497 -7.826